A relaxed molecule, computed positions (Å). Atoms in no particular order

atom  x (Å)  y (Å)  z (Å)
H1    1.25   1.03   2.13
C2    -1.43  -1.73  0.24
N3    -2.17  -0.59  0.20
H4    0.62   -2.45  0.31
F5    1.81   2.71   -1.64
F6    1.96   0.57   -1.59
H7    -3.14  -0.68  -0.03
C8    1.12   0.74   1.10
F9    0.04   1.51   -1.34
O10   -1.90  -2.84  0.15
H11   -1.73  0.30   0.09
C12   0.61   -0.41  0.74
O13   1.57   1.75   0.26
C14   1.35   1.63   -1.06
C15   0.04   -1.55  0.43

SMILES: NC(=O)C=C=COC(F)(F)F